Computed tautomeric equilibria (isolated molecules, 298.15 K, from a machine-learned potential, ±0.014 eV):

| tautomer A | tautomer B | ΔH (A to B) (eV) | ΔG (A to B) (eV) |
| --- | --- | --- | --- |
| Fc1cc(Br)n[nH]1 | Fc1cc(Br)[nH]n1 | -0.113 | -0.113 |
| Fc1cc(=S)[nH][nH]1 | Fc1cc(S)[nH]n1 | -0.588 | -0.614 |
| Fc1cc(S)n[nH]1 | Fc1cc(S)[nH]n1 | -0.150 | -0.145 |
| FC1=NN=C(S)C1 | Fc1cc(S)[nH]n1 | -0.690 | -0.691 |
| FC1=NNC(=S)C1 | Fc1cc(S)[nH]n1 | -0.322 | -0.332 |